# Tautomeric equilibria, calculated (gas phase, 298.15 K, machine-learned potential, ±0.7 kcal/mol)

tautomer A: tautomer B, ΔH (A to B) (kcal/mol), ΔG (A to B) (kcal/mol), B at equilibrium (%)
O=C(O)CNC(=O)NCCc1ccccc1: O=C(O)CNC(O)=NCCc1ccccc1, 15.6, 16.6, <1
O=C(O)CNC(=O)NCCc1ccccc1: O=C(O)CN=C(O)NCCc1ccccc1, 16.4, 17.2, <1
O=C(O)CNC(=O)NCCc1ccccc1: OC(O)=CNC(O)=NCCc1ccccc1, 38.3, 39.1, <1
O=C(O)CNC(=O)NCCc1ccccc1: O=C(NC=C(O)O)NCCc1ccccc1, 21.6, 22.1, <1
C=CCC(C=O)CS(C)=O: C=CCC(=CO)CS(C)=O, 1.4, 2.0, 4
NC(=O)COC(=O)NCCc1ccccc1: NC(=O)COC(O)=NCCc1ccccc1, 19.5, 19.8, <1
NC(=O)COC(=O)NCCc1ccccc1: NC(O)=COC(=O)NCCc1ccccc1, 26.1, 25.6, <1
NC(=O)COC(=O)NCCc1ccccc1: NC(O)=COC(O)=NCCc1ccccc1, 46.2, 46.3, <1
NC(=O)COC(=O)NCCc1ccccc1: N=C(O)COC(=O)NCCc1ccccc1, 11.9, 11.7, <1
CC(=O)OCC#CCc1ccccc1: C=C(O)OCC#CCc1ccccc1, 25.9, 26.6, <1
CC(=O)CC#CCC(F)F: C=C(O)CC#CCC(F)F, 11.0, 11.7, <1
CC(=O)CC#CCC(F)F: CC(O)=CC#CCC(F)F, 3.0, 3.5, <1
C#CCC=NCC(=O)OC: C#CCC=NC=C(O)OC, 16.9, 17.1, <1
NC(=O)c1ncccc1F: N=C(O)c1ncccc1F, 11.4, 12.0, <1
NC(=O)C(Cl)CCO: N=C(O)C(Cl)CCO, 13.8, 13.1, <1
NC(=O)C(Cl)CCO: NC(O)=C(Cl)CCO, 20.7, 20.4, <1